Calculated proton affinities of CSCC(N)CBr (gas phase, 298.15 K, ±1.8 kJ/mol)

ion formed: atom | proton affinity (kJ/mol)
- CSCC([NH3+])CBr: N | 922
- C[SH+]CC(N)CBr: S | 859